**Reaction thermochemistry (computed, isolated molecules, 298.15 K, ±3 kJ/mol)**

reaction	type	ΔH (kJ/mol)
CC(=O)OCC=CC(O)O → CC(=O)OCC=CC=O + O (water)	reverse of the hydration of the carbonyl group	13
CC=CC=O + COC(C)=O (methyl acetate) → CC(=O)OCC=CC=O + C (methane)	reverse of the exchange of groups with methane	-11
CC(=O)OCC=CC(O)C#N → CC(=O)OCC=CC=O + C#N (hydrogen cyanide)	reverse of the addition of hydrogen cyanide to the carbonyl group	44
CC(=O)OCCC(O)C=O → CC(=O)OCC=CC=O + O (water)	reverse of the addition of water to the C=C bond	42
CC(=O)OCC1CC=CCC1CF → CC(=O)OCC=CCF + C=CC=C (1,3-butadiene)	reverse of the Diels-Alder reaction with 1,3-butadiene	171
CC(=O)OCCC(Br)CF → CC(=O)OCC=CCF + Br (hydrogen bromide)	reverse of the addition of hydrogen bromide to the C=C bond	80
CC=CCOC(C)=O + CF (fluoromethane) → CC(=O)OCC=CCF + C (methane)	reverse of the exchange of groups with methane	-17
CC(=O)OCCCCF → CC(=O)OCC=CCF + [H][H] (hydrogen)	reverse of the hydrogenation of the C=C bond	130
CC(=O)OCCC(O)Br → CC(=O)OCC=CO + Br (hydrogen bromide)	reverse of the addition of hydrogen bromide to the C=C bond	56
CC(=O)OCCCO → CC(=O)OCC=CO + [H][H] (hydrogen)	reverse of the hydrogenation of the C=C bond	100
CC=CO + COC(C)=O (methyl acetate) → CC(=O)OCC=CO + C (methane)	reverse of the exchange of groups with methane	-39
CC(=O)OCC(Br)CO → CC(=O)OCC=CO + Br (hydrogen bromide)	reverse of the addition of hydrogen bromide to the C=C bond	49